## Electron affinities of radicals, calculated (gas phase, 298.15 K, ±0.7 kcal/mol)

radical                                     anion                                        electron affinity (kcal/mol)
COc1ccc(C(=O)C2CC[N]C(CC(F)F)C2)cc1C        COc1ccc(C(=O)C2CC[N-]C(CC(F)F)C2)cc1C        33.7
COC1=C[N]C=C1                               COc1cc[n-]c1                                 43.2
COc1ccc(C(=O)[C]2CCNC(CC(F)F)C2)cc1C        COc1ccc(C(=O)[C-]2CCNC(CC(F)F)C2)cc1C        46.4
COc1cc2ccccc2cc1OCC1=NC2=C([N]1)C(Br)O2     COc1cc2ccccc2cc1OCc1nc2c([n-]1)C(Br)O2       73.5
COc1cc(OC)c2c(B([O])OC(O)OC)cc3c(c2c1)CCO3  COc1cc(OC)c2c(B([O-])OC(O)OC)cc3c(c2c1)CCO3  79.2
COc1cc([N+](=O)[O-])nc(C#N)c1[S]            COc1cc([N+](=O)[O-])nc(C#N)c1[S-]            84.9
COc1cc(Sc2cccc(S([NH])(=O)=O)c2)cnc1C(C)C   COc1cc(Sc2cccc(S([NH-])(=O)=O)c2)cnc1C(C)C   87.5
COc1cc2cccnc2cc1C(C)(C)C1=N[N]N=N1          COc1cc2cccnc2cc1C(C)(C)c1nn[n-]n1            91.5